Calculated electron affinities of radicals (gas phase, 298.15 K, machine-learned potential, ±2 kJ/mol)

radical: anion, electron affinity (kJ/mol)
[C]#Cc1cccc2ccccc12: [C-]#Cc1cccc2ccccc12, 313.9